## Computed deprotonation enthalpies (gas phase, 298.15 K, ±0.02 eV)

### COC(=O)COC(=O)OCS(C)=O

{"ion_formed": "COC(=O)[CH-]OC(=O)OCS(C)=O", "atom": "C", "deprotonation_enthalpy_ev": 15.345}
{"ion_formed": "COC(=O)COC(=O)O[CH-]S(C)=O", "atom": "C", "deprotonation_enthalpy_ev": 15.629}
{"ion_formed": "[CH2-]S(=O)COC(=O)OCC(=O)OC", "atom": "C", "deprotonation_enthalpy_ev": 15.720}

### COC(=O)OCB(O)O

{"ion_formed": "COC(=O)OCB([O-])O", "atom": "O", "deprotonation_enthalpy_ev": 15.411}

### COC(=O)OCC(C)=O

{"ion_formed": "COC(=O)O[CH-]C(C)=O", "atom": "C", "deprotonation_enthalpy_ev": 15.602}
{"ion_formed": "[CH2-]C(=O)COC(=O)OC", "atom": "C", "deprotonation_enthalpy_ev": 15.643}